Torsional profiles, calculated (gas phase, the rest relaxed at each angle, atoms numbered as in the SMILES, hydrogens last, ±0.4 kJ/mol)

C#CCC(=S)OC

C2-C3-C4-S5 angle (degrees): torsional energy (kJ/mol)
- 0: 1.5
- 60: 4.1
- 120: 0.0
- 180: 2.8
- 240: 0.0
- 300: 4.1

CSc1cc(=O)c2ccccc2o1

C1-S2-C3-C4 angle (degrees): torsional energy (kJ/mol)
- 0: 0.0
- 60: 14.2
- 120: 7.6
- 180: 4.8
- 240: 7.6
- 300: 14.2

C#CC[C@@H]1CC(=O)N1

C2-C3-C4-C5 angle (degrees): torsional energy (kJ/mol)
- 0: 18.4
- 60: 4.9
- 120: 16.6
- 180: 2.1
- 240: 16.2
- 300: 3.3

CS[C@H]1C=C[C@@H](SC)C=C1

C5-C6-S7-C8 angle (degrees): torsional energy (kJ/mol)
- 0: 24.5
- 60: 0.0
- 120: 23.6
- 180: 16.3
- 240: 18.6
- 300: 15.6